## Isomers of C7H12BrN5O3S, calculated (isolated molecules, 298.15 K, from a machine-learned potential, ±1.1 kJ/mol)

{"isomer": "N[C@@]1(Br)C[C@@H]1[C@@](O)(c1nnns1)N(O)CCO", "enthalpy_above_the_lowest_of_these_kj_per_mol": 22}
{"isomer": "N[C@@]1(Br)C[C@@H]1[C@](O)(c1nnns1)N(O)CCO", "enthalpy_above_the_lowest_of_these_kj_per_mol": 15}
{"isomer": "N[C@@]1(Br)C[C@H]1[C@@](O)(c1nnns1)N(O)CCO", "enthalpy_above_the_lowest_of_these_kj_per_mol": 6}
{"isomer": "N[C@@]1(Br)C[C@H]1[C@](O)(c1nnns1)N(O)CCO", "enthalpy_above_the_lowest_of_these_kj_per_mol": 0}